Geometry (computed, gas phase, Å, at the energy minimum):

COc1ccc(C(=O)/C=C\[C@@H](O)CCO)cc1, C13H16O4:

Rotational constants (GHz): 1.744, 0.148, 0.142

33
C13H16O4
H -2.9625 -3.7837 2.3085
H -3.2757 -3.9949 -0.0593
C 2.3988 0.5181 -0.0596
C -1.3084 0.6687 0.7825
H 5.4377 1.7986 -2.4825
C -3.9780 -3.6103 0.6909
H 5.8513 3.5232 -2.5955
O -3.7485 -4.2103 1.9489
H -1.8644 -1.9451 0.0408
C 1.7309 2.8250 -1.4499
H -4.4911 -1.7215 1.5649
H 2.6410 -0.3862 0.4801
H -4.2948 -1.6779 -0.1901
C 0.7484 2.0995 -0.8040
H -1.3996 1.7452 0.8219
C 1.0691 0.9343 -0.0963
C -3.8855 -2.0926 0.7347
H -0.9820 -1.9172 2.0554
C 3.3973 1.2413 -0.6958
H 4.4182 0.8976 -0.6436
C 3.0616 2.4024 -1.3945
C -2.4624 -1.5903 0.8877
H 1.4957 3.7211 -2.0050
C 5.3105 2.7789 -2.0219
O 0.3399 -1.0078 1.0124
H -0.2764 2.4351 -0.8697
H -3.3516 0.4289 1.0932
O 3.9513 3.1813 -2.0489
H 5.6925 2.7562 -1.0008
C -2.4096 -0.0826 0.9259
H -4.9793 -3.9103 0.3856
C 0.0507 0.1089 0.5929
O -1.9251 -2.1337 2.0913

COC(=O)C[C@@H](CF)OC(C)=O, C7H11FO4:

Rotational constants (GHz): 1.420, 0.512, 0.422

23
C7H11FO4
H -0.8899 0.9266 -0.3248
H -3.1358 -0.7093 2.5939
O 1.6942 0.1770 -1.7771
H 1.3311 -2.2953 1.3437
C 1.9312 2.6940 -2.4522
C -2.1395 -1.2432 0.7947
O 1.0751 2.2950 -1.3747
H 1.8457 3.7727 -2.5055
H -4.1096 -1.6677 1.4514
H -2.8243 -2.4292 2.4243
H 2.9564 2.3982 -2.2476
F 1.7763 -0.4554 2.0140
O -0.8949 -1.1080 1.2952
H 0.3764 1.2442 0.8552
C -3.1251 -1.5343 1.8845
C 0.1156 0.6439 -0.0149
H 1.6054 2.2352 -3.3816
H 2.2296 -1.2376 0.2160
H -0.0416 -1.4295 -0.5617
C 0.1384 -0.8338 0.3326
C 1.4338 -1.2841 0.9550
C 1.0508 0.9772 -1.1442
O -2.3993 -1.1366 -0.3761